## Calculated geometry (gas phase, Å, at the energy minimum)

### C#CC[C@H]1CCC=C[C@@H]1B(O)O, C9H13BO2

25
C9H13BO2
H 0.0955 -2.3703 -1.2057
C 0.3943 -1.4064 -0.8085
H 0.1663 -0.3230 -2.9516
C -0.1943 0.6434 0.5072
O -0.6361 0.2031 -3.0031
H 3.0487 0.5061 -0.6991
O -2.4012 1.0104 -1.6939
H 0.4076 0.8339 2.5712
H 0.6440 -0.7774 1.9106
C -0.0389 0.0741 1.9256
B -1.2606 0.2741 -1.7915
C 1.1354 1.2131 0.0096
H 0.9776 1.6547 -0.9776
H -0.9311 1.4473 0.5548
H 1.4685 2.0200 0.6646
H 2.4235 -1.9098 -0.9164
H 2.6491 -0.0604 0.8964
C 1.6981 -1.1469 -0.6591
H -3.3117 -1.0059 3.3445
C -2.3765 -0.7007 2.9460
H -1.5324 -0.9535 -0.0180
C -0.6952 -0.4242 -0.4839
H -2.6390 1.4106 -2.5329
C 2.2197 0.1405 -0.0903
C -1.3114 -0.3527 2.5011

Rotational constants (GHz): 1.105, 0.812, 0.580

### C#CC[C@H]1CCC=C[C@H]1C(=O)O, C10H12O2

24
C10H12O2
H -1.1510 -1.8881 -2.2093
C -0.7972 0.0550 2.6579
H 1.3084 -1.4100 -2.9968
H -2.4403 -0.0107 1.3660
C 1.4775 -0.6542 -1.0634
H 2.5555 -0.7484 -1.0581
H -2.3773 -0.1488 -1.0907
H -1.4129 1.4028 1.1810
C -0.6709 -0.3716 0.2044
O 2.5069 1.4771 0.6954
C 1.2189 1.3472 0.3155
C -0.2616 -0.1858 3.7111
C 0.8379 -0.1129 0.1939
O 0.5193 2.2995 0.0849
H -0.9768 -0.4814 -3.2276
H 2.6889 2.4251 0.7127
C -0.7132 -0.8858 -2.2489
H 0.1959 -0.3895 4.6468
C -1.4029 0.3273 1.3559
H 1.2938 -0.6109 1.0517
H -0.7782 -1.4512 0.3530
H -1.1035 1.0364 -1.3506
C 0.7778 -1.0045 -2.1438
C -1.2949 -0.0166 -1.1410

Rotational constants (GHz): 1.224, 0.828, 0.632

### C#CC[C@H]1CCC=C[C@@H]1C1CC1, C12H16

28
C12H16
H -0.4335 -2.7858 1.0086
H 1.8301 -2.2624 0.2541
C 0.1106 -1.0183 -0.1042
C 0.3820 1.1787 -1.3235
H 2.1293 1.8052 -0.1127
C 1.5933 -1.1967 0.2494
H -0.0296 -1.4569 -1.0992
H 0.0084 0.9455 0.7453
H -2.3515 -2.4899 -0.4317
C -2.6594 -0.4102 -0.0842
H 2.4700 0.2670 3.5664
C 1.7069 1.8541 -1.1062
C -0.3015 0.4545 -0.1867
C -2.2352 -1.7705 0.3853
H -2.1695 1.5489 -0.6353
H 2.4268 1.8402 -1.9105
H 2.2157 -0.7324 -0.5156
C 2.2202 -0.1475 2.6218
C 0.4614 2.6777 -1.2903
H -0.7335 -1.2718 1.8473
C -0.7924 -1.7634 0.8730
H 0.0594 3.1728 -0.4177
C 1.9474 -0.6300 1.5505
H 0.2214 0.7356 -2.2996
H -2.9023 -2.1088 1.1803
H -3.7187 -0.2366 -0.2323
H 0.3416 3.2191 -2.2161
C -1.7974 0.5817 -0.3162

Rotational constants (GHz): 1.060, 0.905, 0.569

### C#CC[C@H]1CCC=C[C@H]1N, C9H13N

23
C9H13N
H 1.8253 0.1148 -2.7874
H 0.4953 -1.9615 -2.9371
N 0.4524 -1.4632 1.3333
C -0.1678 -1.7563 -0.9673
C 1.0184 0.8073 -0.9044
H 0.1731 0.6736 -2.8807
C -0.3887 -0.9257 0.2655
H 0.7483 1.2523 1.7510
C -2.2469 0.9848 2.8312
C -0.1804 1.4415 1.2078
H 0.2418 -1.0234 2.2194
C 0.3857 -1.2945 -2.0906
H -0.4652 -2.7949 -0.8980
C -0.2217 0.5728 -0.0519
H -0.1624 2.4929 0.9164
H 1.8944 0.4109 -0.3806
H -1.0982 0.8706 -0.6373
C -1.3111 1.2108 2.1051
H 1.4336 -1.3243 1.1301
H -3.0717 0.7972 3.4726
C 0.8740 0.1147 -2.2523
H 1.1902 1.8765 -1.0414
H -1.4184 -1.0769 0.5967

Rotational constants (GHz): 2.493, 0.921, 0.781

### C#CC[C@H]1CCC=C[C@@H]1N, C9H13N

23
C9H13N
H 0.6051 -1.8625 -0.5560
C 2.2181 1.8028 0.0642
H -0.2027 0.2203 -1.9215
H 2.7231 4.0078 0.2142
H 0.0441 0.6138 1.0801
C -0.4455 0.7543 -0.9972
H 2.4038 -0.1753 0.7326
H -3.3552 -1.0132 -0.2851
C 0.3627 0.1456 0.1412
H -0.1570 1.7959 -1.1404
H -2.5094 0.8975 -1.6240
H 0.5695 -2.8665 1.5419
C -1.4019 -1.6313 0.1297
C -1.9400 0.6437 -0.7281
C 1.8643 0.3885 -0.0278
H 0.1073 -1.5022 2.2870
N 0.6473 -1.8579 1.5062
C 2.4795 2.9772 0.1454
H -2.2380 1.3699 0.0345
C -2.3074 -0.7378 -0.2742
C 0.0747 -1.3500 0.2549
H 2.1808 0.0049 -1.0015
H -1.7231 -2.6251 0.4239

Rotational constants (GHz): 2.111, 0.958, 0.705

### C#CC[C@H]1CCC=C[C@H]1c1ccc(C#N)cc1, C16H15N

32
C16H15N
C 0.1324 0.2511 -0.9033
C 1.2978 -0.3451 1.7935
C 1.3852 0.7253 -1.3026
H 1.2608 -0.3604 2.8843
C -1.2021 -0.6390 1.8675
H -1.7074 2.9915 -1.7351
C -1.2630 -1.8126 -0.7223
H -3.1779 -2.5302 -0.3049
C -0.8432 2.3562 -1.6053
C 0.4164 2.8186 -1.9863
C -0.9776 1.0813 -1.0733
H -3.3090 -1.1139 1.7351
N 0.6801 5.1942 -2.9903
C -2.3070 -2.0159 0.0837
H 0.8533 -1.7156 -0.6635
C 0.5616 4.1328 -2.5419
H 2.2538 0.0922 -1.1824
C 0.1015 -1.1322 1.2526
C 2.5829 -0.8926 1.3622
C 3.6278 -1.3737 1.0004
H 1.2276 0.7014 1.4888
H -1.0962 -0.5629 2.9510
H 4.5561 -1.7883 0.6945
H -1.9597 0.7195 -0.8035
C 1.5343 1.9961 -1.8368
H -1.4173 0.3677 1.5006
H -1.3163 -2.1342 -1.7556
H 0.2369 -2.1783 1.5452
H -2.2995 -2.4722 2.1578
H 2.5070 2.3547 -2.1405
C -2.3474 -1.5840 1.5202
C 0.0082 -1.1318 -0.2898

Rotational constants (GHz): 0.722, 0.322, 0.252